**Vibrations (computed, isolated molecules, harmonic)**

C#C[C@@]1([Si](C)(C)CC(N)=O)Cc2nncnc21, C11H14N4OSi

Frequencies (harmonic, cm-1): 44, 56, 76, 92, 100, 103, 116, 121, 144, 155, 171, 181, 208, 222, 256, 287, 305, 317, 386, 420, 427, 453, 490, 539, 549, 558, 594, 628, 636, 655, 672, 698, 706, 722, 728, 755, 773, 796, 815, 834, 841, 858, 870, 900, 919, 956, 961, 1009, 1078, 1088, 1141, 1177, 1179, 1181, 1207, 1217, 1262, 1294, 1299, 1371, 1376, 1420, 1451, 1455, 1459, 1461, 1468, 1474, 1600, 1638, 1651, 1751, 2165, 3028, 3032, 3048, 3087, 3107, 3109, 3114, 3116, 3132, 3151, 3210, 3458, 3541, 3691
Zero-point energy: 6.434 eV
Entropy at 298.15 K (vibrations below 60 cm^-1 counted as 60): 571.5 J/(mol K)
Rotational constants (GHz): 0.659, 0.362, 0.326

COC(=O)[C@@H](NC(=O)c1ccccc1)[N+](=O)[O-], C10H10N2O5

Frequencies (harmonic, cm-1): 18, 30, 38, 61, 75, 81, 108, 147, 166, 179, 207, 255, 278, 331, 343, 394, 408, 434, 470, 537, 573, 603, 624, 674, 686, 701, 725, 759, 813, 841, 862, 871, 899, 949, 983, 997, 1015, 1018, 1027, 1048, 1098, 1121, 1176, 1186, 1201, 1206, 1227, 1260, 1289, 1317, 1332, 1355, 1374, 1400, 1482, 1484, 1499, 1506, 1522, 1547, 1631, 1640, 1653, 1747, 1802, 3074, 3161, 3166, 3182, 3190, 3197, 3201, 3210, 3217, 3622
Zero-point energy: 5.487 eV
Entropy at 298.15 K (vibrations below 60 cm^-1 counted as 60): 538.3 J/(mol K)
Rotational constants (GHz): 1.046, 0.242, 0.212

COc1nc(O[C@@](C)(O[C@@](C)(S)/C=N/O)[C@H](C#N)/C=C\NN)n[nH]1, C12H19N7O4S

Frequencies (harmonic, cm-1): 16, 23, 32, 39, 48, 63, 80, 95, 104, 117, 138, 144, 147, 163, 177, 192, 205, 213, 219, 242, 247, 261, 270, 284, 308, 316, 334, 337, 358, 370, 382, 384, 405, 413, 428, 457, 464, 482, 513, 533, 542, 568, 606, 644, 672, 706, 715, 734, 740, 747, 773, 798, 843, 861, 900, 923, 948, 949, 974, 978, 990, 993, 1014, 1030, 1043, 1049, 1107, 1110, 1122, 1140, 1146, 1159, 1189, 1193, 1217, 1229, 1232, 1261, 1290, 1304, 1313, 1324, 1334, 1342, 1406, 1409, 1421, 1427, 1439, 1473, 1489, 1491, 1493, 1496, 1499, 1503, 1515, 1520, 1580, 1642, 1681, 1704, 1721, 2285, 2715, 3049, 3063, 3069, 3074, 3134, 3140, 3147, 3150, 3153, 3176, 3184, 3195, 3220, 3471, 3541, 3582, 3691, 3842
Zero-point energy: 9.085 eV
Entropy at 298.15 K (vibrations below 60 cm^-1 counted as 60): 716.7 J/(mol K)
Rotational constants (GHz): 0.244, 0.193, 0.125

O/N=C\c1cnnnc1, C4H4N4O

Frequencies (harmonic, cm-1): 41, 149, 211, 310, 332, 362, 470, 494, 610, 671, 766, 782, 869, 896, 950, 956, 967, 986, 1071, 1090, 1204, 1252, 1354, 1382, 1397, 1417, 1558, 1609, 1690, 3176, 3179, 3264, 3833
Zero-point energy: 2.436 eV
Entropy at 298.15 K (vibrations below 60 cm^-1 counted as 60): 358.1 J/(mol K)
Rotational constants (GHz): 4.475, 1.142, 0.910

C=C(C)C(=O)C(=O)C(N)=O, C6H7NO3

Frequencies (harmonic, cm-1): 30, 50, 63, 151, 158, 162, 273, 288, 308, 322, 374, 415, 477, 509, 608, 637, 646, 677, 812, 819, 914, 956, 985, 1029, 1072, 1094, 1194, 1367, 1406, 1422, 1456, 1481, 1499, 1609, 1684, 1727, 1763, 1786, 3052, 3122, 3144, 3154, 3244, 3600, 3741
Zero-point energy: 3.427 eV
Entropy at 298.15 K (vibrations below 60 cm^-1 counted as 60): 431.4 J/(mol K)
Rotational constants (GHz): 2.389, 0.883, 0.843

C#Cc1ccnc(C(=O)O)c1, C8H5NO2

Frequencies (harmonic, cm-1): 75, 116, 134, 172, 223, 354, 371, 425, 454, 499, 563, 578, 659, 667, 682, 727, 740, 753, 802, 873, 900, 943, 996, 1015, 1118, 1137, 1202, 1264, 1296, 1311, 1394, 1465, 1508, 1590, 1652, 1838, 2174, 3193, 3220, 3230, 3461, 3619
Zero-point energy: 3.062 eV
Entropy at 298.15 K (vibrations below 60 cm^-1 counted as 60): 393.2 J/(mol K)
Rotational constants (GHz): 2.376, 0.732, 0.560